Geometry (computed, isolated molecules, Å, at the energy minimum)

25
C8H14O3
H -2.14 1.40 2.42
O -0.84 2.30 -1.48
O -1.88 0.92 -0.06
H -0.25 -0.22 -2.36
H -1.27 -1.82 -1.04
O -1.10 -0.27 1.76
C -0.93 1.22 -0.99
C -1.95 0.37 2.70
H 1.52 -0.14 1.04
H 1.62 1.14 -1.74
H 1.16 1.54 0.67
C 1.40 0.28 -1.09
H 3.30 -0.67 -1.47
H -2.67 -0.82 0.58
C -0.10 -0.01 -1.30
C 2.24 -0.90 -1.55
C -0.72 -1.11 -0.43
H 0.01 -1.65 0.17
H 2.79 0.92 0.42
C 1.73 0.67 0.34
H 2.04 -1.78 -0.94
H 2.03 -1.15 -2.59
H -2.89 -0.17 2.79
C -1.68 -0.37 0.50
H -1.43 0.33 3.66
SMILES: CO[C@@H]1C[C@H](C(C)C)C(=O)O1

16
C7H7NO
C -1.12 0.37 0.60
H -2.37 1.82 1.47
O 0.15 -2.82 0.32
H 0.07 1.42 -1.43
H 1.66 -1.14 -0.84
C -0.16 -1.86 0.98
C 1.57 0.67 -2.76
N 2.20 0.73 -3.74
H -1.82 0.13 -0.19
H -0.74 1.56 2.30
C 0.16 -0.42 0.61
H -0.70 -1.98 1.94
H 0.78 -0.05 1.44
C 0.94 -0.35 -0.66
C 0.79 0.62 -1.57
C -1.42 1.30 1.51
SMILES: C=C[C@@H](C=O)/C=C/C#N

16
C7H7NO
H -0.92 -1.01 1.64
C 0.12 2.29 -1.07
H 1.08 0.04 -0.45
H -1.89 -0.44 -1.07
C -0.02 -0.52 1.28
C 0.85 0.03 2.12
C -1.01 0.16 -0.90
H 0.68 -0.01 3.19
H 1.26 -2.41 -0.36
C 0.32 -1.93 -0.69
C 0.15 -0.50 -0.23
H 1.73 0.53 1.77
C -1.02 1.45 -1.28
N 1.04 2.97 -0.90
H -1.88 1.89 -1.75
O -0.50 -2.55 -1.32
SMILES: C=C[C@@H](C=O)/C=C\C#N

29
C12H12ClNO3
H 0.96 0.43 -2.46
H 1.27 1.95 -0.59
C -3.13 1.75 -1.35
C -2.33 -0.47 -0.50
H 3.55 -1.63 1.94
C 3.05 -0.85 1.38
H 1.63 -1.21 -2.42
C -0.27 -1.03 -1.50
H -3.91 2.48 -1.44
C 1.09 -0.46 -1.85
C 2.45 -1.13 0.15
H -2.65 -1.39 -0.99
H -0.98 -0.64 2.58
C -2.22 -0.81 0.99
C 1.77 1.17 -0.05
C -3.35 0.61 -0.69
O -0.57 -2.19 -1.57
Cl 3.75 0.80 3.40
H 2.48 -2.14 -0.24
H 2.34 2.46 1.58
C 1.81 -0.13 -0.57
H -0.34 0.02 1.10
O -3.16 -1.33 1.55
H -4.30 0.40 -0.22
C 3.00 0.44 1.88
O -1.08 -0.05 -1.04
N -1.06 -0.47 1.59
C 2.37 1.46 1.18
H -2.18 1.96 -1.81
SMILES: C=C[C@@H](OC(=O)Cc1ccc(Cl)cc1)C(N)=O